**Geometry, computed (isolated molecules, Å, at the energy minimum)**

CC(C)[C@H]1OCc2ccccc2[C@H]1C(F)(F)F, C13H15F3O:

32
C13H15F3O
C -1.8320 -0.3008 2.9277
C -1.6914 -0.8803 1.5242
C -3.0221 -0.7870 0.7858
C -0.5949 -0.1292 0.7785
O 0.6074 -0.2607 1.5141
C 1.5488 0.7306 1.1737
C 1.7116 0.9201 -0.3117
C 2.7497 1.7189 -0.7916
C 2.8914 1.9547 -2.1500
C 1.9809 1.4000 -3.0463
C 0.9471 0.6062 -2.5741
C 0.8082 0.3535 -1.2075
C -0.3234 -0.5087 -0.6862
C -0.0085 -1.9809 -0.9165
F 0.2153 -2.2148 -2.2199
F 1.0650 -2.4027 -0.2536
F -1.0315 -2.7764 -0.5680
H -0.9016 -0.3805 3.4835
H -2.6119 -0.8274 3.4766
H -2.1135 0.7537 2.8776
H -1.3958 -1.9264 1.6088
H -3.8040 -1.2752 1.3658
H -2.9933 -1.2615 -0.1924
H -3.3133 0.2578 0.6553
H -0.8875 0.9332 0.7556
H 2.4928 0.4257 1.6225
H 1.2534 1.6885 1.6231
H 3.4504 2.1554 -0.0906
H 3.7036 2.5695 -2.5108
H 2.0786 1.5861 -4.1062
H 0.2391 0.1727 -3.2672
H -1.2184 -0.3139 -1.2801

Rotational constants (GHz): 0.724, 0.395, 0.313

CC(C)[C@H]1S[C@H](O[C@H]2CCCN(C)C2)C[C@H]([N+](=O)[O-])S1, C13H24N2O3S2:

44
C13H24N2O3S2
C -0.3041 -3.9366 0.9746
C 0.4457 -2.6934 0.5108
C 1.9018 -2.7236 0.9634
C -0.2227 -1.3850 0.9408
S -1.8341 -1.2000 0.1422
C -2.0855 0.5520 0.6121
O -1.0427 1.4026 0.2399
C -1.0405 1.9366 -1.0835
C -0.0199 3.0609 -1.0667
C 1.3881 2.4953 -0.9121
C 1.6622 1.4323 -1.9635
N 0.6614 0.3740 -1.9070
C 0.9592 -0.6699 -2.8671
C -0.6629 0.9169 -2.1495
C -2.2420 0.7024 2.1183
C -1.0046 0.3537 2.9424
N 0.0525 1.4572 2.7684
O 1.1564 1.1726 2.3516
O -0.3151 2.5739 3.0993
S -0.3457 -1.2909 2.7514
H 0.1757 -4.8302 0.5764
H -1.3424 -3.9303 0.6442
H -0.2985 -4.0121 2.0627
H 0.4304 -2.6655 -0.5826
H 2.4282 -1.8227 0.6484
H 1.9746 -2.7921 2.0487
H 2.4086 -3.5885 0.5360
H 0.3852 -0.5488 0.5964
H -3.0238 0.8339 0.1222
H -2.0419 2.3253 -1.3036
H -0.2540 3.7519 -0.2574
H -0.1020 3.6061 -2.0105
H 2.1239 3.2950 -1.0032
H 1.4985 2.0571 0.0794
H 2.6425 0.9822 -1.8012
H 1.6735 1.8933 -2.9687
H 0.9718 -0.2951 -3.9029
H 0.2065 -1.4547 -2.7958
H 1.9356 -1.1012 -2.6480
H -0.7131 1.4344 -3.1258
H -1.3766 0.0965 -2.1724
H -2.4995 1.7386 2.3374
H -3.0484 0.0550 2.4580
H -1.2620 0.4408 3.9965

Rotational constants (GHz): 0.359, 0.300, 0.226

CC(C)[C@H]1S[C@H]1CN, C6H13NS:

21
C6H13NS
C 1.3106 -1.2619 0.9251
C 0.5436 -0.9812 -0.3648
C 1.1121 -1.7865 -1.5252
C 0.6076 0.4950 -0.6757
S -0.6232 1.2173 -1.8089
C -0.2700 1.5022 -0.0378
C -1.3493 1.1376 0.9419
N -2.3698 2.1799 0.9333
H 2.3574 -0.9728 0.8167
H 1.2816 -2.3243 1.1658
H 0.8940 -0.7097 1.7672
H -0.5014 -1.2633 -0.2305
H 0.5484 -1.6019 -2.4387
H 1.0781 -2.8537 -1.3080
H 2.1536 -1.5138 -1.7061
H 1.6135 0.8420 -0.8934
H 0.1662 2.4770 0.1436
H -1.7338 0.1412 0.7097
H -0.9113 1.1043 1.9429
H -3.0865 1.9776 1.6163
H -2.8213 2.1950 0.0266

Rotational constants (GHz): 2.502, 1.151, 0.878

CC(C)[C@H]1SC[C@H](Cc2nnns2)C[C@H]1NC(=O)c1ccccc1, C17H22N4OS2:

46
C17H22N4OS2
C 0.4494 2.8172 2.5066
C -0.5527 2.7077 1.3610
C -1.6377 3.7693 1.5166
C -1.1692 1.3032 1.2854
S -2.1291 1.1740 -0.2582
C -2.7507 -0.5090 -0.0514
C -1.6340 -1.5273 0.1383
C -2.2019 -2.9501 0.2421
C -2.9120 -3.3720 -0.9996
N -4.2182 -3.4337 -1.0976
N -4.6097 -3.7966 -2.3450
N -3.6749 -4.0077 -3.1876
S -2.1688 -3.7649 -2.4773
C -0.8132 -1.2154 1.3839
C -0.1518 0.1652 1.3647
N 0.8014 0.2921 0.2818
C 2.0558 -0.2141 0.3822
O 2.4573 -0.7582 1.4013
C 2.9244 -0.0694 -0.8288
C 4.0584 -0.8767 -0.9017
C 4.9009 -0.8017 -2.0024
C 4.6212 0.0879 -3.0353
C 3.4997 0.9062 -2.9611
C 2.6528 0.8287 -1.8616
H -0.0177 2.5426 3.4549
H 1.3221 2.1838 2.3578
H 0.7957 3.8463 2.5947
H -0.0191 2.8903 0.4233
H -2.3645 3.7344 0.7075
H -2.1729 3.6257 2.4574
H -1.1926 4.7636 1.5339
H -1.8688 1.1830 2.1194
H -3.4333 -0.5358 0.8018
H -3.3375 -0.7168 -0.9460
H -0.9770 -1.4840 -0.7363
H -2.9166 -3.0099 1.0637
H -1.3873 -3.6438 0.4536
H -1.4609 -1.2772 2.2648
H -0.0242 -1.9591 1.5091
H 0.4141 0.2596 2.2904
H 0.4414 0.5782 -0.6137
H 4.2598 -1.5519 -0.0828
H 5.7760 -1.4336 -2.0546
H 5.2784 0.1485 -3.8912
H 3.2870 1.6087 -3.7542
H 1.8003 1.4931 -1.8097

Rotational constants (GHz): 0.227, 0.136, 0.099

CC(C)[C@H]1SC[C@H](Cc2nnns2)C[C@@H]1NC(=O)c1ccccc1, C17H22N4OS2:

46
C17H22N4OS2
C -2.8039 2.2131 1.9410
C -1.5693 1.9994 1.0722
C -1.2638 3.2462 0.2487
C -1.6984 0.7264 0.2270
S -3.1201 0.8541 -0.9023
C -3.0387 -0.8170 -1.5717
C -1.7073 -1.1040 -2.2505
C -1.7488 -2.5073 -2.8712
C -0.5006 -2.8198 -3.6299
N -0.0876 -2.1011 -4.6462
N 1.0808 -2.5688 -5.1468
N 1.5700 -3.5969 -4.5651
S 0.5805 -4.0841 -3.2985
C -0.5485 -0.9828 -1.2662
C -0.4478 0.3912 -0.5993
N 0.7753 0.4838 0.1934
C 1.0096 -0.2507 1.3091
O 0.2038 -1.0581 1.7510
C 2.3251 -0.0087 1.9820
C 2.8484 -1.0400 2.7600
C 4.0646 -0.8768 3.4089
C 4.7582 0.3251 3.2996
C 4.2305 1.3643 2.5420
C 3.0179 1.1978 1.8819
H -2.6338 3.0317 2.6399
H -3.6761 2.4607 1.3364
H -3.0370 1.3169 2.5158
H -0.7250 1.8195 1.7425
H -0.3322 3.1519 -0.3100
H -2.0626 3.4527 -0.4644
H -1.1686 4.1112 0.9046
H -1.8978 -0.1071 0.9027
H -3.8624 -0.8942 -2.2822
H -3.2181 -1.5344 -0.7663
H -1.5691 -0.3823 -3.0592
H -1.9052 -3.2528 -2.0901
H -2.5883 -2.5728 -3.5652
H -0.6460 -1.7381 -0.4816
H 0.3942 -1.1709 -1.7856
H -0.3526 1.1492 -1.3791
H 1.5323 1.0293 -0.1756
H 2.2853 -1.9582 2.8440
H 4.4709 -1.6834 4.0023
H 5.7018 0.4544 3.8101
H 4.7571 2.3052 2.4699
H 2.6036 2.0261 1.3220

Rotational constants (GHz): 0.222, 0.137, 0.094

CC(C)[C@H]1SC[C@@H](Cc2nnns2)C[C@@H]1NC(=O)c1ccccc1, C17H22N4OS2:

46
C17H22N4OS2
C 2.1090 -3.4131 -2.1306
C 1.7782 -2.7443 -0.8011
C 3.0076 -2.7710 0.1054
C 1.2765 -1.3101 -1.0330
S -0.2956 -1.2546 -1.9565
C -1.4058 -1.8348 -0.6521
C -1.3200 -0.9973 0.6187
C -2.3091 -1.5103 1.6754
C -3.7251 -1.4430 1.2123
N -4.4054 -2.4940 0.8222
N -5.6494 -2.1563 0.4009
N -5.9413 -0.9152 0.4490
S -4.6452 -0.0231 1.0466
C 0.0890 -0.9979 1.2044
C 1.1501 -0.4657 0.2380
N 0.8774 0.9092 -0.1325
C 1.1692 1.9357 0.7026
O 1.7568 1.7657 1.7619
C 0.7413 3.2980 0.2508
C -0.2780 3.5088 -0.6781
C -0.6399 4.8021 -1.0384
C 0.0184 5.8906 -0.4775
C 1.0323 5.6843 0.4533
C 1.3868 4.3936 0.8219
H 2.9358 -2.8918 -2.6178
H 1.2564 -3.4068 -2.8061
H 2.4146 -4.4464 -1.9707
H 0.9839 -3.3188 -0.3169
H 3.7900 -2.1197 -0.2897
H 2.7882 -2.4549 1.1239
H 3.4103 -3.7822 0.1522
H 1.9880 -0.8070 -1.6953
H -1.1993 -2.8839 -0.4304
H -2.4034 -1.7910 -1.0895
H -1.5907 0.0332 0.3670
H -2.1908 -0.9237 2.5873
H -2.0929 -2.5521 1.9149
H 0.3560 -2.0149 1.5080
H 0.1166 -0.3766 2.1012
H 2.1068 -0.4568 0.7578
H 0.3660 1.0687 -0.9837
H -0.8176 2.6762 -1.1110
H -1.4369 4.9577 -1.7514
H -0.2612 6.8954 -0.7605
H 1.5421 6.5292 0.8938
H 2.1599 4.2089 1.5536

Rotational constants (GHz): 0.207, 0.147, 0.099